Interaction energies (calculated, isolated molecules, molecules kept rigid in the shapes that they have in contact, zero with the same shapes far apart, ±0.4 kJ/mol):

CP(C)N1CC1 and furan, c1ccoc1, N···C:

{"distance_angstrom": 2.93, "energy_kj_per_mol": -7}
{"distance_angstrom": 3.13, "energy_kj_per_mol": -15}
{"distance_angstrom": 3.33, "energy_kj_per_mol": -17}
{"distance_angstrom": 3.53, "energy_kj_per_mol": -16}
{"distance_angstrom": 3.73, "energy_kj_per_mol": -14}
{"distance_angstrom": 4.03, "energy_kj_per_mol": -10}
{"distance_angstrom": 4.33, "energy_kj_per_mol": -8}
{"distance_angstrom": 4.83, "energy_kj_per_mol": -4}
{"distance_angstrom": 5.33, "energy_kj_per_mol": -3}
{"distance_angstrom": 6.33, "energy_kj_per_mol": -1}
{"distance_angstrom": 7.33, "energy_kj_per_mol": 0}
{"distance_angstrom": 9.33, "energy_kj_per_mol": 0}

ethane, CC and dimethyl ether, COC, C···C:

{"distance_angstrom": 3.21, "energy_kj_per_mol": -2}
{"distance_angstrom": 3.41, "energy_kj_per_mol": -6}
{"distance_angstrom": 3.61, "energy_kj_per_mol": -7}
{"distance_angstrom": 3.81, "energy_kj_per_mol": -7}
{"distance_angstrom": 4.01, "energy_kj_per_mol": -6}
{"distance_angstrom": 4.31, "energy_kj_per_mol": -4}
{"distance_angstrom": 4.61, "energy_kj_per_mol": -3}
{"distance_angstrom": 5.11, "energy_kj_per_mol": -2}
{"distance_angstrom": 5.61, "energy_kj_per_mol": -1}
{"distance_angstrom": 6.61, "energy_kj_per_mol": 0}
{"distance_angstrom": 7.61, "energy_kj_per_mol": 0}
{"distance_angstrom": 9.61, "energy_kj_per_mol": 0}

ethane, CC and chloromethane, CCl, C···Cl:

{"distance_angstrom": 3.37, "energy_kj_per_mol": -2}
{"distance_angstrom": 3.57, "energy_kj_per_mol": -5}
{"distance_angstrom": 3.77, "energy_kj_per_mol": -6}
{"distance_angstrom": 3.97, "energy_kj_per_mol": -5}
{"distance_angstrom": 4.17, "energy_kj_per_mol": -5}
{"distance_angstrom": 4.47, "energy_kj_per_mol": -3}
{"distance_angstrom": 4.77, "energy_kj_per_mol": -2}
{"distance_angstrom": 5.27, "energy_kj_per_mol": -1}
{"distance_angstrom": 5.77, "energy_kj_per_mol": -1}
{"distance_angstrom": 6.77, "energy_kj_per_mol": 0}
{"distance_angstrom": 7.77, "energy_kj_per_mol": 0}
{"distance_angstrom": 9.77, "energy_kj_per_mol": 0}